Calculated reaction energies (isolated molecules, 298.15 K, ±0.03 eV):

{"reaction": "NC(=O)C(N)C(=O)NCO + methane (C) -> CC(=O)NCO + NCC(N)=O", "type": "exchange of groups with methane", "heat_of_reaction_ev": 0.398}